A distorted molecule: computed positions (Å) and forces (kcal/mol/Å, ±0.2); atoms in the order of the SMILES, hydrogens last

## COC(=O)/C=C\C(=O)CC(=O)O

Energy above the relaxed shape: 7.9 kcal/mol

atom  x (Å)   y (Å)   z (Å)   Fx (kcal/mol/Å)  Fy (kcal/mol/Å)  Fz (kcal/mol/Å)
C1    2.240   1.235   -2.782  18.1             -42.9            39.9
O2    0.952   1.518   -2.267  -5.2             -2.7             11.4
C3    0.697   0.971   -1.055  -20.1            20.3             -3.4
O4    1.472   0.308   -0.416  2.4              -2.5             -3.4
C5    -0.683  1.373   -0.623  24.7             -40.4            50.1
C6    -1.176  1.015   0.588   48.1             -5.1             -3.0
C7    -0.302  0.286   1.653   -13.9            31.9             28.6
O8    0.141   0.924   2.620   -17.6            -32.1            -49.2
C9    -0.222  -1.233  1.560   10.2             15.4             -7.9
C10   -1.567  -1.867  1.690   -32.3            20.9             -8.0
O11   -2.627  -1.245  1.710   33.4             -30.9            2.9
O12   -1.454  -3.209  1.723   -39.7            -3.9             5.8
H13   2.331   1.699   -3.711  0.4              16.9             -30.9
H14   2.368   0.136   -2.856  -3.1             13.6             -5.6
H15   3.030   1.546   -2.085  -7.2             5.6              -4.7
H16   -1.244  1.928   -1.279  -26.0            26.4             -32.8
H17   -2.146  1.317   0.925   -7.3             1.2              1.1
H18   0.208   -1.501  0.579   -2.6             -0.5             11.2
H19   0.414   -1.591  2.357   6.7              -3.5             1.2
H20   -2.383  -3.569  1.807   30.9             12.3             -3.2

Bond to hydrogen, length, relaxed length, force on H away from its neighbour:
C1–H13 1.042 1.084 35.1
C1–H14 1.109 1.086 -13.5
C1–H15 1.098 1.087 -6.6
C5–H16 1.026 1.081 49.5
C6–H17 1.070 1.081 7.3
C9–H18 1.104 1.090 -10.8
C9–H19 1.081 1.089 6.0
O12–H20 1.000 0.966 -33.4